Tautomeric equilibria (calculated, gas phase, 298.15 K, ±0.6 kcal/mol):

tautomer A	tautomer B	ΔH (A to B) (kcal/mol)	ΔG (A to B) (kcal/mol)
NC(=O)C1CC(O)OC1=O	NC(O)=C1CC(O)OC1=O	10.9	10.6
NC(=O)C1CC(O)OC1=O	N=C(O)C1=C(O)OC(O)C1	28.0	27.8
NC(=O)C1CC(O)OC1=O	N=C(O)C1CC(O)OC1=O	15.5	15.0
NC(=O)C1CC(O)OC1=O	NC(=O)C1=C(O)OC(O)C1	13.6	13.1
COC(=O)C(N)C(=O)OCC(C)C	COC(=O)C(N)=C(O)OCC(C)C	12.0	12.4
COC(=O)C(N)C(=O)OCC(C)C	COC(O)=C(N)C(=O)OCC(C)C	12.1	12.2
COC(=O)C(N)C(=O)OCC(C)C	COC(O)C(=N)C(=O)OCC(C)C	19.8	19.9
COC(=O)C(N)C(=O)OCC(C)C	COC(=O)C(=N)C(O)OCC(C)C	20.9	20.8
C=CCC1CCCNC1NC=O	C=CCC1CCCNC1N=CO	11.1	12.0
CCC(O)C(=O)OCc1ccccc1	CC=C(O)C(O)OCc1ccccc1	24.9	24.4
CCC(O)C(=O)OCc1ccccc1	CCC(=O)C(O)OCc1ccccc1	14.6	13.5
CCC(O)C(=O)OCc1ccccc1	CCC(O)=C(O)OCc1ccccc1	28.2	27.2